## Conformers (computed, gas phase, atoms numbered as in the SMILES, hydrogens last, machine-learned potential, ±0.1 kcal/mol)

### FC(F)(F)OC(=S)Cc1ccccc1

| conformer | shape | relative energy (kcal/mol) |
| --- | --- | --- |
| 1 | F1-C2-O5-C6 -60°; C2-O5-C6-S7 -3°; O5-C6-C8-C9 -74°; C6-C8-C9-C10 -83° | 0.00 |
| 2 | F1-C2-O5-C6 59°; C2-O5-C6-S7 5°; O5-C6-C8-C9 73°; C6-C8-C9-C10 -90° | 0.02 |
| 3 | F1-C2-O5-C6 -63°; C2-O5-C6-S7 1°; O5-C6-C8-C9 73°; C6-C8-C9-C10 90° | 0.04 |

### [SiH3]/C=C/C=N/c1ccncc1

| conformer | shape | relative energy (kcal/mol) |
| --- | --- | --- |
| 1 | C2-C3-C4-N5 -180°; C4-N5-C6-C7 -135° | 0.00 |
| 2 | C2-C3-C4-N5 180°; C4-N5-C6-C7 -90° | 0.91 |
| 3 | C2-C3-C4-N5 -6°; C4-N5-C6-C7 -49° | 2.48 |
| 4 | C2-C3-C4-N5 1°; C4-N5-C6-C7 -93° | 3.39 |

### [SiH3]/C=C\C=N/c1ccncc1

| conformer | shape | relative energy (kcal/mol) |
| --- | --- | --- |
| 1 | C2-C3-C4-N5 -178°; C4-N5-C6-C7 -104° | 0.00 |
| 2 | C2-C3-C4-N5 -178°; C4-N5-C6-C7 -93° | 0.01 |
| 3 | C2-C3-C4-N5 178°; C4-N5-C6-C7 -86° | 0.10 |
| 4 | C2-C3-C4-N5 54°; C4-N5-C6-C7 -132° | 3.36 |

### [SiH3]/C=C\C=N\c1ccncc1

| conformer | shape | relative energy (kcal/mol) |
| --- | --- | --- |
| 1 | C2-C3-C4-N5 3°; C4-N5-C6-C7 -135° | 0.00 |
| 2 | C2-C3-C4-N5 179°; C4-N5-C6-C7 -90° | 1.58 |

### O=C(O)c1csc(F)n1

| conformer | shape | relative energy (kcal/mol) |
| --- | --- | --- |
| 1 | O1-C2-O3-H10 -180°; O1-C2-C4-C5 0°; hydrogen bond O3-H···N9 2.10 Å | 0.00 |
| 2 | O1-C2-O3-H10 0°; O1-C2-C4-C5 -1° | 0.95 |
| 3 | O1-C2-O3-H10 0°; O1-C2-C4-C5 -180° | 1.53 |

### CC(=O)c1oc(OC(F)(F)F)cc1CBr

| conformer | shape | relative energy (kcal/mol) |
| --- | --- | --- |
| 1 | C1-C2-C4-O5 1°; O5-C6-O7-C8 -102°; C6-O7-C8-F9 -66°; C12-C13-C14-Br15 -69° | 0.00 |
| 2 | C1-C2-C4-O5 1°; O5-C6-O7-C8 173°; C6-O7-C8-F9 -59°; C12-C13-C14-Br15 -68° | 0.20 |
| 3 | C1-C2-C4-O5 179°; O5-C6-O7-C8 179°; C6-O7-C8-F9 -61°; C12-C13-C14-Br15 -88° | 3.27 |
| 4 | C1-C2-C4-O5 179°; O5-C6-O7-C8 -62°; C6-O7-C8-F9 -167°; C12-C13-C14-Br15 -89° | 3.79 |